Geometry of C=C[C@@]1(CCO)OC[C@@H]2O[C@@H]3NCN[C@H]3[C@H]2S1, C11H18N2O3S (computed, gas phase, Å, at the energy minimum):

Rotational constants (GHz): 0.812, 0.273, 0.262

35
C11H18N2O3S
C 1.0650 -0.3008 3.1116
C 1.1749 -1.2702 2.2073
C 1.4062 -1.1258 0.7242
C 2.8150 -1.6272 0.3951
C 3.0760 -1.8737 -1.0843
O 2.5175 -3.0905 -1.5452
O 0.5074 -1.9682 0.0067
C -0.9000 -1.8045 0.2536
C -1.2021 -0.3282 0.2827
O -2.5448 0.0580 -0.0238
C -2.3053 1.4639 -0.1274
N -3.2757 2.3647 -0.6719
C -2.4489 3.3898 -1.3768
N -1.0249 2.9896 -1.1782
C -1.1987 1.5495 -1.1425
C -0.2706 0.4109 -0.7127
S 1.3008 0.6555 0.1289
H 1.0826 0.7413 2.8253
H 0.9572 -0.5416 4.1593
H 1.1591 -2.3094 2.5234
H 2.9881 -2.5594 0.9377
H 3.5170 -0.8847 0.7796
H 4.1492 -1.9557 -1.2459
H 2.7137 -1.0243 -1.6703
H 1.5877 -3.0631 -1.3036
H -1.3987 -2.2904 -0.5827
H -1.1810 -2.2990 1.1841
H -0.9665 0.0592 1.2776
H -1.9401 1.7978 0.8534
H -3.8273 2.7998 0.0516
H -2.7140 3.3867 -2.4378
H -2.6228 4.3844 -0.9710
H -0.4766 3.2935 -1.9727
H -1.6482 1.1922 -2.0796
H -0.0714 -0.2201 -1.5755